Conformers, calculated (gas phase, atoms numbered as in the SMILES, hydrogens last, ±0.004 eV):

**Nc1ccc([C@@H]2CC[C@@H]2C=O)cc1**

conformer,shape,ΔE (eV)
1,H14-N1-C2-C3 156°; C4-C5-C6-C7 34°; C8-C9-C10-O11 0°,0.000
2,H14-N1-C2-C3 155°; C4-C5-C6-C7 -26°; C8-C9-C10-O11 130°,0.039
3,H14-N1-C2-C3 157°; C4-C5-C6-C7 154°; C8-C9-C10-O11 131°,0.043
4,H14-N1-C2-C3 26°; C4-C5-C6-C7 -173°; C8-C9-C10-O11 137°,0.077

**Nc1ccc([C@@H]2CC[C@H]2C=O)cc1**

conformer,shape,ΔE (eV)
1,H14-N1-C2-C3 -156°; C4-C5-C6-C7 -6°; C8-C9-C10-O11 110°,0.000
2,H14-N1-C2-C3 -156°; C4-C5-C6-C7 -132°; C8-C9-C10-O11 101°,0.007
3,H14-N1-C2-C3 27°; C4-C5-C6-C7 -150°; C8-C9-C10-O11 -3°,0.056
4,H14-N1-C2-C3 157°; C4-C5-C6-C7 31°; C8-C9-C10-O11 102°,0.065
5,H14-N1-C2-C3 156°; C4-C5-C6-C7 35°; C8-C9-C10-O11 49°,0.117

**COc1cnn[nH]1**

conformer,shape,ΔE (eV)
1,C1-O2-C3-C4 -1°,0.000
2,C1-O2-C3-C4 179°,0.137

**CC(=O)N[C@@H](S[C@@H]1CCCCNCC1)[C@@]1(CN(C)C)CCCN1**

conformer,shape,ΔE (eV)
1,C1-C2-N4-C5 -171°; C2-N4-C5-S6 136°; N4-C5-S6-C7 -102°; C5-S6-C7-C8 -174°; N4-C5-C15-C16 169°; hydrogen bond N23-H···O3 2.25 Å,0.000
2,C1-C2-N4-C5 176°; C2-N4-C5-S6 108°; N4-C5-S6-C7 -67°; C5-S6-C7-C8 -67°; N4-C5-C15-C16 -68°; hydrogen bond N4-H···N17 2.05 Å,0.006
3,C1-C2-N4-C5 -173°; C2-N4-C5-S6 120°; N4-C5-S6-C7 -101°; C5-S6-C7-C8 -164°; N4-C5-C15-C16 -43°,0.060
4,C1-C2-N4-C5 175°; C2-N4-C5-S6 84°; N4-C5-S6-C7 -131°; C5-S6-C7-C8 -140°; N4-C5-C15-C16 52°; hydrogen bond N4-H···N17 1.98 Å,0.111
5,C1-C2-N4-C5 -175°; C2-N4-C5-S6 112°; N4-C5-S6-C7 -74°; C5-S6-C7-C8 -72°; N4-C5-C15-C16 -66°,0.115

**CC(=O)N[C@@H](S[C@H]1CCCCNCC1)[C@@]1(CN(C)C)CCCN1**

conformer,shape,ΔE (eV)
1,C1-C2-N4-C5 172°; C2-N4-C5-S6 107°; N4-C5-S6-C7 -62°; C5-S6-C7-C8 164°; N4-C5-C15-C16 50°; hydrogen bond N4-H···N17 2.21 Å,0.000
2,C1-C2-N4-C5 179°; C2-N4-C5-S6 111°; N4-C5-S6-C7 -63°; C5-S6-C7-C8 154°; N4-C5-C15-C16 60°,0.003
3,C1-C2-N4-C5 170°; C2-N4-C5-S6 100°; N4-C5-S6-C7 -63°; C5-S6-C7-C8 88°; N4-C5-C15-C16 52°; hydrogen bond N4-H···N17 2.14 Å,0.016
4,C1-C2-N4-C5 -174°; C2-N4-C5-S6 116°; N4-C5-S6-C7 -70°; C5-S6-C7-C8 166°; N4-C5-C15-C16 -65°,0.089
5,C1-C2-N4-C5 178°; C2-N4-C5-S6 103°; N4-C5-S6-C7 -69°; C5-S6-C7-C8 164°; N4-C5-C15-C16 71°,0.090

**CC(=O)N[C@@H](S[C@H]1CCCCNCC1)[C@]1(CN(C)C)CCCN1**

conformer,shape,ΔE (eV)
1,C1-C2-N4-C5 -180°; C2-N4-C5-S6 112°; N4-C5-S6-C7 -83°; C5-S6-C7-C8 -51°; N4-C5-C15-C16 -73°; hydrogen bond N4-H···N17 2.13 Å,0.000
2,C1-C2-N4-C5 9°; C2-N4-C5-S6 85°; N4-C5-S6-C7 31°; C5-S6-C7-C8 150°; N4-C5-C15-C16 -66°; hydrogen bond N4-H···N17 2.09 Å,0.090
3,C1-C2-N4-C5 -178°; C2-N4-C5-S6 107°; N4-C5-S6-C7 -66°; C5-S6-C7-C8 161°; N4-C5-C15-C16 -177°; hydrogen bond N23-H···N17 2.27 Å,0.098
4,C1-C2-N4-C5 -167°; C2-N4-C5-S6 118°; N4-C5-S6-C7 -80°; C5-S6-C7-C8 79°; N4-C5-C15-C16 -66°,0.106
5,C1-C2-N4-C5 -178°; C2-N4-C5-S6 116°; N4-C5-S6-C7 -61°; C5-S6-C7-C8 164°; N4-C5-C15-C16 179°,0.117